Bond dissociation enthalpies, calculated (isolated molecules, 298.15 K, ±1.8 kJ/mol):

CCC(C)CCO:

bond	radicals formed	bond dissociation enthalpy (kJ/mol)
C-C	[CH2]C(C)CC + [CH2]O	358.6
C-C	ethyl radical, [CH2]C + C[CH]CCO	359.7
C-C	C[CH]CC + [CH2]CO	363.3
C-C	CC[CH]CCO + methyl radical, [CH3]	364.8
C-C	methyl radical, [CH3] + [CH2]C(C)CCO	370.4
C-O	[CH2]CC(C)CC + hydroxyl radical, [OH]	392.2
C-H	CCC(C)C[CH]O + hydrogen atom, [H]	394.8
C-H	CC[C](C)CCO + hydrogen atom, [H]	402.0
C-H	C[CH]C(C)CCO + hydrogen atom, [H]	412.1
C-H	CCC(C)[CH]CO + hydrogen atom, [H]	412.1
C-H	[CH2]CC(C)CCO + hydrogen atom, [H]	421.0
C-H	[CH2]C(CC)CCO + hydrogen atom, [H]	422.9
O-H	CCC(C)CC[O] + hydrogen atom, [H]	437.0

CCC(C)CF:

bond	radicals formed	bond dissociation enthalpy (kJ/mol)
C-C	ethyl radical, [CH2]C + C[CH]CF	366.8
C-C	CC[CH]CF + methyl radical, [CH3]	372.1
C-C	methyl radical, [CH3] + [CH2]C(C)CF	373.6
C-C	C[CH]CC + [CH2]F	377.8
C-H	CC[C](C)CF + hydrogen atom, [H]	406.8
C-H	C[CH]C(C)CF + hydrogen atom, [H]	413.7
C-H	CCC(C)[CH]F + hydrogen atom, [H]	417.5
C-H	[CH2]CC(C)CF + hydrogen atom, [H]	422.2
C-H	[CH2]C(CC)CF + hydrogen atom, [H]	428.5
C-F	[CH2]C(C)CC + fluorine atom, [F]	474.2

CCC(C)CO:

bond	radicals formed	bond dissociation enthalpy (kJ/mol)
C-C	C[CH]CC + [CH2]O	353.8
C-C	ethyl radical, [CH2]C + C[CH]CO	364.3
C-C	CC[CH]CO + methyl radical, [CH3]	370.5
C-C	methyl radical, [CH3] + [CH2]C(C)CO	371.6
C-O	[CH2]C(C)CC + hydroxyl radical, [OH]	393.9
C-H	CCC(C)[CH]O + hydrogen atom, [H]	398.2
C-H	CC[C](C)CO + hydrogen atom, [H]	406.5
C-H	C[CH]C(C)CO + hydrogen atom, [H]	410.9
C-H	[CH2]C(CC)CO + hydrogen atom, [H]	422.7
C-H	[CH2]CC(C)CO + hydrogen atom, [H]	423.4
O-H	CCC(C)C[O] + hydrogen atom, [H]	436.3

CCC(C)N(C)C:

bond	radicals formed	bond dissociation enthalpy (kJ/mol)
C-N	CCC(C)[N]C + methyl radical, [CH3]	319.4
C-N	C[CH]CC + C[N]C	322.0
C-C	ethyl radical, [CH2]C + C[CH]N(C)C	333.1
C-C	CC[CH]N(C)C + methyl radical, [CH3]	338.5
C-C	methyl radical, [CH3] + [CH2]C(C)N(C)C	373.1
C-H	[CH2]N(C)C(C)CC + hydrogen atom, [H]	380.4
C-H	CC[C](C)N(C)C + hydrogen atom, [H]	384.1
C-H	C[CH]C(C)N(C)C + hydrogen atom, [H]	411.2
C-H	[CH2]CC(C)N(C)C + hydrogen atom, [H]	423.0
C-H	[CH2]C(CC)N(C)C + hydrogen atom, [H]	425.2

CCC(C)NC(C)=O:

bond	radicals formed	bond dissociation enthalpy (kJ/mol)
C-C	ethyl radical, [CH2]C + C[CH]NC(C)=O	346.5
C-C	CC[CH]NC(C)=O + methyl radical, [CH3]	351.8
C-C	CCC(C)N[C]=O + methyl radical, [CH3]	367.0
C-C	methyl radical, [CH3] + [CH2]C(C)NC(C)=O	376.4
C-H	CC[C](C)NC(C)=O + hydrogen atom, [H]	396.4
C-N	C[CH]CC + CC([NH])=O	400.5
C-N	CCC(C)[NH] + acetyl radical, C[C]=O	404.0
C-H	[CH2]C(=O)NC(C)CC + hydrogen atom, [H]	412.1
C-H	C[CH]C(C)NC(C)=O + hydrogen atom, [H]	415.1
C-H	[CH2]CC(C)NC(C)=O + hydrogen atom, [H]	423.5
C-H	[CH2]C(CC)NC(C)=O + hydrogen atom, [H]	426.3
N-H	CCC(C)[N]C(C)=O + hydrogen atom, [H]	447.6

CCC(C)S:

bond	radicals formed	bond dissociation enthalpy (kJ/mol)
C-S	C[CH]CC + sulfanyl radical, [SH]	309.6
C-C	ethyl radical, [CH2]C + C[CH]S	346.6
C-C	CC[CH]S + methyl radical, [CH3]	351.2
S-H	CCC(C)[S] + hydrogen atom, [H]	366.1
C-C	methyl radical, [CH3] + [CH2]C(C)S	370.9
C-H	CC[C](C)S + hydrogen atom, [H]	389.5
C-H	C[CH]C(C)S + hydrogen atom, [H]	407.3
C-H	[CH2]C(S)CC + hydrogen atom, [H]	421.1
C-H	[CH2]CC(C)S + hydrogen atom, [H]	424.4

CCC(C)S(C)(=O)=O:

bond	radicals formed	bond dissociation enthalpy (kJ/mol)
C-S	CCC(C)[S](=O)=O + methyl radical, [CH3]	293.6
C-S	C[CH]CC + C[S](=O)=O	297.2
C-C	methyl radical, [CH3] + [CH2]C(C)S(C)(=O)=O	369.8
C-C	ethyl radical, [CH2]C + C[CH]S(C)(=O)=O	371.7
C-C	CC[CH]S(C)(=O)=O + methyl radical, [CH3]	376.8
C-H	CC[C](C)S(C)(=O)=O + hydrogen atom, [H]	404.2
C-H	C[CH]C(C)S(C)(=O)=O + hydrogen atom, [H]	406.2
C-H	[CH2]C(CC)S(C)(=O)=O + hydrogen atom, [H]	420.6
C-H	[CH2]CC(C)S(C)(=O)=O + hydrogen atom, [H]	424.6
C-H	[CH2]S(=O)(=O)C(C)CC + hydrogen atom, [H]	436.2

CCC(C)S(C)=O:

bond	radicals formed	bond dissociation enthalpy (kJ/mol)
C-S	C[CH]CC + C[S]=O	221.0
C-S	CCC(C)[S]=O + methyl radical, [CH3]	223.8
C-C	ethyl radical, [CH2]C + C[CH]S(C)=O	361.2
C-C	CC[CH]S(C)=O + methyl radical, [CH3]	366.3
C-C	methyl radical, [CH3] + [CH2]C(C)S(C)=O	368.2
C-H	CC[C](C)S(C)=O + hydrogen atom, [H]	399.7
C-H	C[CH]C(C)S(C)=O + hydrogen atom, [H]	402.8
C-H	[CH2]C(CC)S(C)=O + hydrogen atom, [H]	414.4
C-H	[CH2]S(=O)C(C)CC + hydrogen atom, [H]	418.5
C-H	[CH2]CC(C)S(C)=O + hydrogen atom, [H]	423.5